Interaction energies, computed (gas phase, molecules kept rigid in the shapes that they have in contact, zero with the same shapes far apart, machine-learned potential, ±0.4 kJ/mol)

c1ccccc1 (benzene) and C[N+](=O)[O-] (nitromethane), C···N:

distance (Å): energy (kJ/mol)
2.77: -9.5
2.97: -19.1
3.17: -21.3
3.37: -20.1
3.57: -17.7
3.87: -13.7
4.17: -10.3
4.67: -6.4
5.17: -4.0
6.17: -1.8
7.17: -0.9
9.17: -0.3

[Cl-] (chloride) and CNC(C)=O (N-methylacetamide), Cl···H:

1.69: -71.5
1.89: -97.4
2.09: -103.3
2.29: -99.9
2.49: -92.5
2.79: -79.7
3.09: -67.7
3.59: -51.9
4.09: -40.7
5.09: -27.0
6.09: -18.6
8.09: -11.0

C/C=C(/C)CC and CNC (dimethylamine), C···C:

3.12: -4.9
3.32: -12.3
3.52: -13.9
3.72: -13.1
3.92: -11.3
4.22: -8.4
4.52: -6.1
5.02: -3.4
5.52: -2.0
6.52: -0.8
7.52: -0.4
9.52: -0.1

NC(=O)CC=S and N (ammonia), H···N:

1.62: -17.2
1.82: -34.5
2.02: -38.4
2.22: -36.2
2.42: -31.7
2.72: -24.2
3.02: -17.9
3.52: -10.5
4.02: -6.3
5.02: -2.4
6.02: -1.0
8.02: -0.3

C[Si](C)(C)CF and CN(C)C (trimethylamine), Si···N:

3.47: -10.5
3.67: -16.7
3.87: -18.1
4.07: -17.2
4.27: -15.4
4.57: -12.3
4.87: -9.4
5.37: -5.9
5.87: -3.8
6.87: -1.7
7.87: -0.8
9.87: -0.3

Brc1ccn[nH]1 and O=c1cccc[nH]1 (2-pyridone), H···O:

1.38: -18.1
1.58: -46.5
1.78: -52.5
1.98: -49.3
2.18: -42.7
2.48: -32.5
2.78: -24.0
3.28: -14.7
3.78: -9.3
4.78: -4.3
5.78: -2.2
7.78: -0.9